# Computed electron affinities of radicals (gas phase, 298.15 K, ±2 kJ/mol)

radical	anion	electron affinity (kJ/mol)
CO[CH]C(=O)CC(O)C#N	CO[CH-]C(=O)CC(O)C#N	224
COCC(=O)[CH]C(O)C#N	COCC(=O)[CH-]C(O)C#N	279
COCC(=O)C[C](O)C#N	COCC(=O)C[C-](O)C#N	135
COCC(=O)CC([O])C#N	COCC(=O)CC([O-])C#N	325
CO[CH]C(=O)CC(O)C1CO1	CO[CH-]C(=O)CC(O)C1CO1	200
COCC(=O)[CH]C(O)C1CO1	COCC(=O)[CH-]C(O)C1CO1	230
COCC(=O)CC([O])C1CO1	COCC(=O)CC([O-])C1CO1	267
COCC([O])CC(C)=O	COCC([O-])CC(C)=O	240
COCC(O)[CH]C(C)=O	COCC(O)[CH-]C(C)=O	215
[CH2]C(=O)CC(O)COC	[CH2-]C(=O)CC(O)COC	229
COc1ccc(C([O])CC(=O)CCCO)cc1	COc1ccc(C([O-])CC(=O)CCCO)cc1	277
COc1ccc(C(O)[CH]C(=O)CCCO)cc1	COc1ccc(C(O)[CH-]C(=O)CCCO)cc1	239
COc1ccc(C(O)CC(=O)[CH]CCO)cc1	COc1ccc(C(O)CC(=O)[CH-]CCO)cc1	242
COc1ccc(C([O])CC(=O)CO)cc1	COc1ccc(C([O-])CC(=O)CO)cc1	317
COc1ccc(C(O)[CH]C(=O)CO)cc1	COc1ccc(C(O)[CH-]C(=O)CO)cc1	258
COc1ccc(C(O)CC(=O)[CH]O)cc1	COc1ccc(C(O)CC(=O)[CH-]O)cc1	200
COc1ccc(C(O)CC(=O)C[O])cc1	COc1ccc(C(O)CC(=O)C[O-])cc1	239
COc1ccc(C([O])CC(C)=O)cc1	COc1ccc(C([O-])CC(C)=O)cc1	261
COc1ccc(C(O)[CH]C(C)=O)cc1	COc1ccc(C(O)[CH-]C(C)=O)cc1	227
[CH2]C(=O)CC(O)c1ccc(OC)cc1	[CH2-]C(=O)CC(O)c1ccc(OC)cc1	240
COc1ccc([CH]C(=O)CC(O)Cl)cc1	COc1ccc([CH-]C(=O)CC(O)Cl)cc1	239